Isomers (computed, isolated molecules, 298.15 K)

C4H4BrNO4 (±0.2 kcal/mol):

isomer	relative enthalpy (kcal/mol)
O=C1O[C@H](Br)C[C@H]1[N+](=O)[O-]	0.0
O=C1O[C@H](Br)C[C@@H]1[N+](=O)[O-]	2.5

C6H14O4 (±0.5 kcal/mol):

isomer	relative enthalpy (kcal/mol)
COCC(O)(O)CCCO	0.0
COCC[C@H](O)[C@@H](O)OC	10.7

C12H14O2 (±0.2 kcal/mol):

isomer	relative enthalpy (kcal/mol)
C/C(=C/c1ccc(C)cc1)CC(=O)O	0.0
C/C(=C\c1ccc(C)cc1)CC(=O)O	0.6